Reaction enthalpies from bond strengths, computed (gas phase, 298.15 K, bond dissociation enthalpies in kJ/mol, machine-learned potential, ±2 kJ/mol)

COc1noc(C)n1 + ClCl → CCl + COc1noc(Cl)n1; broken C-C in COc1noc(C)n1 479, Cl-Cl in ClCl 242; formed C-Cl in CCl 350, C-Cl in COc1noc(Cl)n1 415; ΔH 721 - 765 = -44 kJ/mol